**Enthalpies of isomers, calculated (isolated molecules, 298.15 K)**

**C10H15FN4O3S (±1.2 kJ/mol)**

isomer: ΔH relative to the lowest isomer listed (kJ/mol)
CS[C@H]([C@H]1CN[C@@H](C(=O)O)OC1)[C@H](F)c1nc[nH]n1: 12.6
CS[C@H]([C@H]1CN[C@H](C(=O)O)OC1)[C@H](F)c1nc[nH]n1: 3.5
CS[C@H]([C@@H]1CN[C@H](C(=O)O)OC1)[C@H](F)c1nc[nH]n1: 0.0

**C15H19FO (±1.1 kJ/mol)**

C=C(CO/C=C\C(C)(C)C)c1ccc(F)cc1: 5.0
C=C(CO/C=C/C(C)(C)C)c1ccc(F)cc1: 0.0

**C17H18N4O3 (±1.4 kJ/mol)**

C[C@H](c1nccnn1)c1nocc1O[C@H](C)COc1ccccc1: 1.7
C[C@H](c1nccnn1)c1nocc1O[C@@H](C)COc1ccccc1: 0.0

**C9H11NO2S3 (±3 kJ/mol)**

C=C(SC)c1cc(C)c([C@H](S)[N+](=O)[O-])s1: 146.6
CS[C@H]1Sc2ccsc2[C@@H]1OC/C=N\O: 63.0
O=S(=O)(N[C@]12CC[C@H]1SC2)c1ccsc1: 0.0

**C10H11ClO (±0.9 kJ/mol)**

ClCCO/C=C\c1ccccc1: 2.2
ClCCO/C=C/c1ccccc1: 0.0

**C19H24O3 (±1.3 kJ/mol)**

C#Cc1cccc(C(=O)O[C@H]2CCCCCC[C@@H]2CCO)c1: 8.3
C#Cc1cccc(C(=O)O[C@H]2CCCCCC[C@H]2CCO)c1: 0.0

**C19H35NO3Si (±1.4 kJ/mol)**

CC(C)[C@H]1CCCO[C@]1(C(N)=O)[Si](C)(C)CO[C@H]1C[C@@H]2CCC[C@@H]21: 3.2
CC(C)[C@H]1CCCO[C@]1(C(N)=O)[Si](C)(C)CO[C@H]1C[C@H]2CCC[C@H]21: 0.0

**C17H16O (±3 kJ/mol)**

C(=C/c1cccc(C2CC2)c1)/Oc1ccccc1: 121.7
O=C(/C=C/c1ccccc1)CCc1ccccc1: 0.0